**Tautomers (computed, gas phase, 298.15 K, ±2 kJ/mol)**

tautomer A: tautomer B, ΔH (A to B) (kJ/mol), ΔG (A to B) (kJ/mol)
- CC(=O)NCOCc1ccncc1: C=C(O)NCOCc1ccncc1, 112, 113
- CC(=O)NCOCc1ccncc1: CC(O)=NCOCc1ccncc1, 59, 59